**Computed isomers (gas phase, 298.15 K, from a machine-learned potential, ±0.6 kcal/mol)**

C7H8F2N2O3S

isomer,enthalpy above the lowest of these (kcal/mol)
CS(=O)(=O)c1nncc([C@@H](F)CO)c1F,26.9
O=C(O)CCC(F)(F)[C@@H](S)c1conn1,0.0

C8H11NO2

isomer,enthalpy above the lowest of these (kcal/mol)
C#CC/C=N\C(=O)CCOC,61.9
C#CCOC(=O)[C@@H](N)C1CC1,59.6
OCC[C@@H]1N[C@H]1c1ccco1,39.8
C#CCCC(=O)CNC(C)=O,27.9
C=C/C=C(/C(C)=O)C(=O)CN,26.8
C=CCCC(=O)[C@@H](O)CC#N,20.3
C=C/C=C\[C@@H](C=O)NC(C)=O,19.4
C=CC[C@@H](O)C(=O)CCC#N,19.3
C=C(C)C[C@@H](C#N)OC(C)=O,10.0
CC(=O)N(C)Cc1ccco1,9.7
OC[C@@H](O)Cc1ccncc1,5.4
C=CN1C[C@@H](C(C)=O)CC1=O,0.0